**Reaction thermochemistry, calculated (gas phase, 298.15 K, ±0.7 kcal/mol)**

{"reaction": "NCCC(=O)C=CCC(N)=O + C = C=CC(=O)CCN + CCC(N)=O", "type": "exchange of groups with methane", "heat_of_reaction_kcal_per_mol": 6.8, "gibbs_energy_of_reaction_kcal_per_mol": 3.0}
{"reaction": "NCCC(=O)C=CCC(N)=O + CO = COC(O)(C=CCC(N)=O)CCN", "type": "addition of methanol to the carbonyl group", "heat_of_reaction_kcal_per_mol": -6.0, "gibbs_energy_of_reaction_kcal_per_mol": 6.8}
{"reaction": "NCCC(=O)C=CCC(N)=O + C = CC=CCC(N)=O + NCCC=O", "type": "exchange of groups with methane", "heat_of_reaction_kcal_per_mol": 11.4, "gibbs_energy_of_reaction_kcal_per_mol": 7.9}
{"reaction": "NCCC(=O)C=CCC(N)=O + C#N = N#CC(O)(C=CCC(N)=O)CCN", "type": "addition of hydrogen cyanide to the carbonyl group", "heat_of_reaction_kcal_per_mol": -10.6, "gibbs_energy_of_reaction_kcal_per_mol": 0.4}
{"reaction": "NCCC(=O)C=CCC(N)=O + O = NCCC(=O)C(O)CCC(N)=O", "type": "addition of water to the C=C bond", "heat_of_reaction_kcal_per_mol": -9.4, "gibbs_energy_of_reaction_kcal_per_mol": 1.8}
{"reaction": "NCCC(=O)C=CCC(N)=O + [H][H] = NCCC(=O)CCCC(N)=O", "type": "hydrogenation of the C=C bond", "heat_of_reaction_kcal_per_mol": -27.8, "gibbs_energy_of_reaction_kcal_per_mol": -19.1}
{"reaction": "NCCC(=O)C=CCC(N)=O + NO = NCCC(C=CCC(N)=O)=NO + O", "type": "oxime formation", "heat_of_reaction_kcal_per_mol": -11.6, "gibbs_energy_of_reaction_kcal_per_mol": -9.8}
{"reaction": "NCCC(=O)C=CCC(N)=O + C=CC=C = NCCC(=O)C1CC=CCC1CC(N)=O", "type": "Diels-Alder reaction with 1,3-butadiene", "heat_of_reaction_kcal_per_mol": -37.2, "gibbs_energy_of_reaction_kcal_per_mol": -22.3}